# Electron affinities of radicals (calculated, gas phase, 298.15 K, ±1.9 kJ/mol)

radical,anion,electron affinity (kJ/mol)
[CH2]S(=O)(=O)C1CC1c1ccc(C#N)cc1,[CH2-]S(=O)(=O)C1CC1c1ccc(C#N)cc1,250.7
CS(=O)(=O)[C]1CC1c1ccc(C#N)cc1,CS(=O)(=O)[C-]1CC1c1ccc(C#N)cc1,273.4
[CH2]S(=O)C1CC1,[CH2-]S(=O)C1CC1,171.8
CS(=O)[C]1CC1,CS(=O)[C-]1CC1,173.8
[CH2]S(=O)C1CC1CO,[CH2-]S(=O)C1CC1CO,205.0
CS(=O)[C]1CC1CO,CS(=O)[C-]1CC1CO,196.4
CS(=O)C1CC1C[O],CS(=O)C1CC1C[O-],233.3